**Weakest bonds of unstable molecules, calculated (gas phase, 298.15 K, ±0.02 eV)**

molecule,weakest bond,bond dissociation enthalpy (eV)
O=C(CCO)OO[N+](=O)[O-],N-O,1.246
O=[N+]([O-])Nc1ccco1,N-N,0.999